**Calculated isomers (gas phase, 298.15 K)**

C11H19ClN2O (±0.011 eV)

isomer: relative enthalpy (eV)
CN[C@@]1(Cl)CN[C@@H]2[C@H]1C[C@]1(O)CCC[C@@H]21: 0.211
CN[C@@]1(Cl)CN[C@@H]2[C@H]3CCC[C@@]3(O)C[C@@H]21: 0.000
CN[C@@]1(Cl)CN[C@H]2[C@@H]3CCC[C@]3(O)C[C@@H]21: 0.334
CN[C@@]1(Cl)CN[C@@H]2[C@H]3CCC[C@]3(O)C[C@@H]21: 0.285

C8H13NO3SSi (±0.03 eV)

CS(=O)(=O)CO[SiH2]c1ccc(N)cc1: 0.000
CS(=O)(=O)[SiH2]OCc1ccc(N)cc1: 0.156